Computed vibrations (gas phase, harmonic)

CP(C)[C@H]1CCC[C@H](S(=O)(=O)[C@H]2Cc3c[nH]cc3CO2)C1, C15H24NO3PS:

Frequencies (harmonic, cm-1): 19, 25, 42, 57, 63, 113, 127, 129, 160, 186, 190, 201, 213, 230, 244, 250, 258, 274, 281, 285, 297, 338, 354, 378, 418, 446, 476, 481, 485, 508, 543, 571, 582, 632, 643, 678, 698, 710, 726, 729, 741, 773, 787, 830, 835, 866, 870, 876, 892, 909, 919, 925, 929, 941, 968, 1004, 1014, 1049, 1057, 1060, 1073, 1083, 1113, 1116, 1118, 1133, 1149, 1163, 1187, 1204, 1219, 1224, 1230, 1263, 1268, 1281, 1298, 1306, 1314, 1326, 1327, 1329, 1334, 1354, 1364, 1368, 1374, 1379, 1389, 1394, 1394, 1433, 1466, 1470, 1475, 1483, 1485, 1485, 1492, 1495, 1499, 1509, 1515, 1569, 1627, 2996, 3002, 3005, 3017, 3020, 3022, 3031, 3037, 3041, 3046, 3057, 3071, 3086, 3102, 3106, 3110, 3114, 3117, 3125, 3127, 3138, 3264, 3267, 3695
Zero-point energy: 10.350 eV
Entropy at 298.15 K (vibrations below 60 cm^-1 counted as 60): 625.3 J/(mol K)
Rotational constants (GHz): 0.377, 0.188, 0.147

CP(C)[C@H]1CCC[C@@H](S(=O)(=O)[C@@H]2Cc3c[nH]cc3CO2)C1, C15H24NO3PS:

Frequencies (harmonic, cm-1): 15, 26, 39, 44, 72, 104, 107, 121, 160, 180, 199, 204, 207, 224, 235, 240, 264, 265, 290, 300, 319, 321, 336, 366, 414, 441, 451, 471, 477, 486, 526, 560, 625, 630, 637, 686, 695, 722, 726, 732, 758, 778, 781, 826, 834, 855, 864, 873, 880, 907, 913, 925, 940, 954, 965, 986, 993, 1003, 1044, 1059, 1082, 1095, 1116, 1124, 1126, 1144, 1145, 1171, 1175, 1207, 1227, 1243, 1248, 1257, 1275, 1291, 1296, 1304, 1314, 1320, 1328, 1332, 1343, 1348, 1363, 1371, 1379, 1383, 1385, 1391, 1407, 1443, 1465, 1472, 1476, 1486, 1486, 1488, 1489, 1496, 1497, 1510, 1515, 1576, 1630, 2977, 3018, 3021, 3023, 3023, 3029, 3038, 3040, 3048, 3049, 3078, 3078, 3082, 3103, 3103, 3109, 3110, 3113, 3119, 3130, 3131, 3264, 3267, 3698
Zero-point energy: 10.348 eV
Entropy at 298.15 K (vibrations below 60 cm^-1 counted as 60): 628.2 J/(mol K)
Rotational constants (GHz): 0.738, 0.120, 0.112

CP(C)[C@H]1CCC[C@@H](S)[C@]1(Cl)SC(N)=O, C9H17ClNOPS2:

Frequencies (harmonic, cm-1): 26, 47, 62, 78, 120, 129, 158, 180, 182, 196, 199, 208, 212, 215, 220, 234, 255, 282, 287, 324, 351, 366, 413, 461, 465, 491, 509, 550, 583, 678, 681, 688, 714, 726, 774, 786, 827, 862, 880, 890, 910, 937, 963, 973, 982, 1014, 1059, 1092, 1103, 1106, 1137, 1170, 1210, 1270, 1286, 1294, 1297, 1314, 1327, 1333, 1346, 1370, 1383, 1389, 1466, 1468, 1479, 1482, 1487, 1493, 1503, 1621, 1734, 2699, 3025, 3026, 3034, 3035, 3038, 3046, 3068, 3080, 3090, 3102, 3110, 3116, 3125, 3137, 3597, 3735
Zero-point energy: 6.904 eV
Entropy at 298.15 K (vibrations below 60 cm^-1 counted as 60): 576.6 J/(mol K)
Rotational constants (GHz): 0.470, 0.375, 0.291

CP(C)[C@H]1CCC[C@H]([N+](=O)[O-])[C@H]1F, C8H15FNO2P:

Frequencies (harmonic, cm-1): 29, 56, 76, 122, 146, 180, 184, 204, 226, 233, 252, 264, 309, 341, 366, 386, 439, 514, 576, 626, 671, 693, 725, 737, 788, 828, 838, 870, 886, 899, 906, 925, 954, 969, 999, 1018, 1070, 1082, 1108, 1166, 1180, 1210, 1246, 1288, 1309, 1316, 1328, 1340, 1347, 1367, 1372, 1392, 1396, 1405, 1413, 1467, 1471, 1481, 1483, 1484, 1498, 1506, 1604, 3026, 3029, 3034, 3036, 3047, 3064, 3087, 3095, 3097, 3116, 3117, 3118, 3126, 3130, 3139
Zero-point energy: 6.312 eV
Entropy at 298.15 K (vibrations below 60 cm^-1 counted as 60): 488.1 J/(mol K)
Rotational constants (GHz): 1.224, 0.454, 0.434